Geometry and vibrations, computed (isolated molecules, Å, at the energy minimum):

CCC(=O)C(=O)CNC(C)=O, C7H11NO3

22
CCC(=O)C(=O)CNC(C)=O
H -2.8793 1.4381 -1.7728
O -0.2987 1.2198 -1.2620
C 1.3602 0.8307 0.7584
O 0.0297 -1.0430 1.2970
H 1.4293 -0.8410 -1.4485
C 1.5743 -1.3940 -0.5172
C 1.0716 -2.8214 -0.6144
N -0.9968 1.6490 0.8245
H -1.7144 1.4791 1.5039
C -1.2220 1.2886 -0.4612
H -2.7111 -0.1215 -0.9730
C 0.8861 -0.6073 0.5563
H 1.6058 -3.3596 -1.3943
O 2.5276 1.1095 0.6275
H 0.3704 1.8109 2.3639
H -3.3560 1.2610 -0.0694
C -2.6408 0.9555 -0.8293
H 1.2107 -3.3482 0.3274
H 0.7391 2.8273 0.9658
C 0.3600 1.8545 1.2757
H 0.0087 -2.8435 -0.8475
H 2.6456 -1.3444 -0.3110

Frequencies (harmonic, cm-1): 39, 55, 63, 72, 86, 109, 169, 204, 226, 242, 297, 339, 379, 429, 471, 542, 559, 608, 626, 710, 745, 806, 872, 970, 1001, 1024, 1040, 1063, 1096, 1119, 1141, 1257, 1277, 1282, 1323, 1356, 1403, 1408, 1424, 1460, 1466, 1479, 1493, 1503, 1508, 1558, 1726, 1756, 1773, 3048, 3054, 3058, 3070, 3084, 3125, 3131, 3135, 3139, 3158, 3666
Zero-point energy: 467.9 kJ/mol
Entropy at 298.15 K (vibrations below 60 cm^-1 counted as 60): 472.6 J/(mol K)
Rotational constants (GHz): 1.425, 0.924, 0.713

CCC(=O)C(=O)COc1ccccc1, C11H12O3

26
CCC(=O)C(=O)COc1ccccc1
H -4.0100 -2.5910 0.6937
C 2.9545 2.5668 1.7104
C 1.5205 1.5106 -0.4330
C -1.8953 -1.3923 -0.6582
H -1.0557 1.2590 -0.8888
H 1.2062 2.1345 2.8712
C -0.4830 -0.8086 -0.7990
C 2.8193 1.9790 -0.6251
H 4.5367 2.8604 0.2850
O 0.9035 1.0328 -1.5557
H -3.4748 -4.2548 0.4408
C 3.5293 2.5020 0.4423
H -1.4051 -3.4353 -0.7130
H -3.9319 -3.2426 -0.9326
H -1.4875 -2.7688 0.8802
O -2.8382 -0.7197 -1.0145
H -0.8128 0.4931 -2.4438
C 0.9372 1.5654 0.8276
C -3.4399 -3.2452 0.0377
O 0.4827 -1.4307 -0.4328
C 1.6632 2.0972 1.8926
H -0.0623 1.1983 1.0044
H 3.5090 2.9749 2.5422
H 3.2481 1.9219 -1.6149
C -0.4102 0.5667 -1.4342
C -2.0036 -2.7735 -0.0825

Frequencies (harmonic, cm-1): 25, 35, 36, 72, 84, 138, 200, 205, 261, 274, 302, 318, 358, 418, 480, 513, 517, 547, 590, 622, 700, 708, 762, 782, 802, 827, 828, 896, 910, 976, 988, 996, 1013, 1016, 1046, 1095, 1106, 1111, 1130, 1171, 1196, 1228, 1257, 1275, 1298, 1341, 1360, 1390, 1412, 1427, 1453, 1469, 1493, 1504, 1509, 1534, 1640, 1653, 1760, 1785, 3047, 3049, 3057, 3078, 3108, 3136, 3137, 3185, 3192, 3206, 3211, 3216
Zero-point energy: 547.1 kJ/mol
Entropy at 298.15 K (vibrations below 60 cm^-1 counted as 60): 487.2 J/(mol K)
Rotational constants (GHz): 1.820, 0.311, 0.295

CCCC(=O)C(=O)CBr, C6H9BrO2

18
CCCC(=O)C(=O)CBr
O 0.1148 1.8548 -0.7876
C -2.3070 0.5222 -1.4129
H 1.5060 -1.1749 1.9278
H -3.3705 0.3285 -1.3550
Br -1.4885 -0.9567 -2.3730
H 1.4104 1.2797 1.3296
C 1.0292 -0.8360 1.0083
O -2.2778 0.1449 0.9445
C 0.5585 0.6097 1.2264
H -2.0652 1.4198 -1.9694
H 1.5344 -0.6609 -1.0974
C -1.6897 0.5205 -0.0416
C 1.9966 -0.9670 -0.1591
H 2.8761 -0.3421 -0.0039
C -0.2569 1.0740 0.0596
H 0.1608 -1.4798 0.8546
H 2.3295 -1.9972 -0.2725
H -0.0608 0.6603 2.1214

Frequencies (harmonic, cm-1): 31, 49, 66, 107, 124, 161, 226, 282, 346, 380, 460, 513, 536, 624, 680, 765, 812, 886, 904, 919, 998, 1067, 1099, 1112, 1175, 1222, 1246, 1282, 1320, 1361, 1384, 1428, 1455, 1473, 1500, 1510, 1512, 1761, 1768, 3040, 3046, 3066, 3089, 3117, 3122, 3125, 3129, 3211
Zero-point energy: 373.8 kJ/mol
Entropy at 298.15 K (vibrations below 60 cm^-1 counted as 60): 435.3 J/(mol K)
Rotational constants (GHz): 1.496, 0.770, 0.642

CCCC(=O)C(=O)CC, C7H12O2

21
CCCC(=O)C(=O)CC
C -1.4920 0.6491 -1.9544
H 1.5671 1.2687 2.1802
H -2.5232 0.5982 -3.8601
C 1.1707 0.2724 2.3882
C -1.8330 -0.0127 -3.2811
O 1.2469 -1.4149 0.6814
H -2.2982 -0.9862 -3.1244
C -0.5223 -0.1890 -1.1420
H 3.0660 -0.7297 2.6418
H -0.9206 -1.1879 -0.9431
H 2.3778 -0.0837 4.1347
H 1.7185 -1.5513 3.4059
H -1.0588 1.6352 -2.1241
C 0.8135 -0.3529 1.0695
H -2.3982 0.8153 -1.3713
H -0.9374 -0.1676 -3.8832
H 0.2384 0.4538 2.9273
C 2.1407 -0.5718 3.1919
C -0.1662 0.4312 0.1788
O -0.5989 1.4923 0.5703
H 0.4093 -0.3684 -1.6861

Frequencies (harmonic, cm-1): 34, 56, 77, 98, 108, 206, 222, 248, 296, 313, 356, 368, 527, 577, 691, 733, 792, 800, 878, 892, 961, 1015, 1060, 1068, 1111, 1122, 1143, 1216, 1249, 1275, 1328, 1336, 1394, 1419, 1422, 1426, 1450, 1454, 1499, 1503, 1509, 1509, 1516, 1761, 1767, 3035, 3036, 3049, 3055, 3056, 3065, 3080, 3090, 3114, 3120, 3135, 3136
Zero-point energy: 471.1 kJ/mol
Entropy at 298.15 K (vibrations below 60 cm^-1 counted as 60): 433.5 J/(mol K)
Rotational constants (GHz): 4.416, 0.712, 0.624

CCCC(=O)C(=O)CC(F)F, C7H10F2O2

21
CCCC(=O)C(=O)CC(F)F
H 1.1904 -0.3823 3.8365
H 0.5266 -0.7361 -2.9533
H -0.3884 0.3876 3.9533
O 0.8502 1.5362 -1.0175
C -0.2190 -1.0261 2.3210
C 0.2522 0.5143 -1.2624
C -0.1289 -0.4506 -0.1286
C -0.0139 1.2096 -3.6429
H -0.1837 -1.2830 4.4709
H -1.2902 -1.2087 2.2317
H 1.2774 0.1829 1.3072
H 0.2670 -1.9805 2.1170
C 0.2028 -0.0171 1.2685
F -0.9967 2.1185 -3.4133
F -0.2010 0.7268 -4.8996
C 0.1190 -0.5500 3.7255
H -0.2655 0.9577 1.4323
O -0.6622 -1.4986 -0.4161
H -1.1445 -0.3146 -2.6628
H 0.9391 1.7317 -3.6124
C -0.1308 0.0823 -2.6550

Frequencies (harmonic, cm-1): 26, 36, 63, 85, 92, 100, 174, 238, 247, 284, 348, 359, 363, 472, 542, 564, 599, 715, 742, 838, 853, 902, 910, 975, 1054, 1069, 1110, 1115, 1142, 1157, 1211, 1230, 1252, 1328, 1329, 1361, 1402, 1420, 1424, 1440, 1450, 1459, 1499, 1510, 1516, 1764, 1770, 3034, 3038, 3056, 3065, 3072, 3092, 3115, 3121, 3122, 3134
Zero-point energy: 433.0 kJ/mol
Entropy at 298.15 K (vibrations below 60 cm^-1 counted as 60): 465.8 J/(mol K)
Rotational constants (GHz): 3.144, 0.406, 0.380

CCCC(=O)C(=O)CC1CC1, C9H14O2

25
CCCC(=O)C(=O)CC1CC1
H -1.8208 0.8892 -1.6543
H 1.8386 0.0831 0.9785
H 2.6523 -0.2789 3.3969
H 0.2345 -0.6377 2.7907
C -1.2720 -1.7838 -1.7745
C -0.0958 0.6943 0.4102
H 0.3081 -0.8614 -3.0133
H 1.5926 0.1348 4.7416
H -1.6576 -2.0606 -3.9500
C 0.6735 0.3605 2.7908
H -0.7264 -2.7121 -1.7039
H -0.6958 1.4645 -2.9130
H -1.8445 -1.5178 -0.8989
H 2.3056 1.4089 3.7558
H 1.4894 1.7421 1.3236
C 1.8726 0.4087 3.7259
O -1.2285 0.3978 0.7202
H -0.1085 1.0333 3.1436
C -0.6503 -0.6578 -2.5543
H -2.7749 -0.8767 -3.1331
O 1.2905 1.5781 -1.3054
C -0.8274 0.7698 -2.0848
C 1.0564 0.7394 1.3723
C 0.2171 1.0793 -1.0479
C -1.8287 -1.3970 -3.1166

Frequencies (harmonic, cm-1): 24, 53, 63, 81, 99, 132, 151, 249, 258, 288, 327, 350, 385, 430, 545, 583, 678, 754, 784, 802, 822, 842, 878, 902, 921, 946, 997, 1027, 1056, 1068, 1085, 1104, 1127, 1145, 1153, 1207, 1221, 1238, 1250, 1286, 1313, 1327, 1350, 1412, 1419, 1422, 1450, 1469, 1479, 1498, 1510, 1516, 1518, 1758, 1764, 3033, 3036, 3054, 3065, 3066, 3090, 3113, 3119, 3126, 3146, 3151, 3164, 3233, 3247
Zero-point energy: 563.2 kJ/mol
Entropy at 298.15 K (vibrations below 60 cm^-1 counted as 60): 465.1 J/(mol K)
Rotational constants (GHz): 2.123, 0.537, 0.478